# Calculated enthalpies of isomers of C8H12O2 (gas phase, 298.15 K, from a machine-learned potential, ±0.5 kcal/mol)

| isomer | ΔH relative to the lowest isomer listed (kcal/mol) |
| --- | --- |
| C(=C\[C@@H]1CO1)/OCC1CC1 | 40.6 |
| C=CCCO/C=C/C(C)=O | 1.4 |
| C=CO[C@@H](C=O)/C=C/CC | 11.2 |
| C=CO[C@@H](/C=C/C)C(C)=O | 2.6 |
| C=C(C)/C=C/OCC(C)=O | 0.0 |
| C=C(C)/C=C/OC[C@@H]1CO1 | 29.0 |